Reaction enthalpies from bond strengths, calculated (isolated molecules, 298.15 K, bond dissociation enthalpies in kJ/mol, ±1.9 kJ/mol):

CCC1CC1CO + methane (C) -> ethane (CC) + CC1CC1CO; broken C-C in CCC1CC1CO 364, C-H in methane (C) 438; formed C-C in ethane (CC) 377, C-H in CC1CC1CO 412; ΔH 802 - 789 = 13 kJ/mol